Bonds broken and formed, computed (isolated molecules, 298.15 K, bond dissociation enthalpies in kJ/mol, ±2 kJ/mol)

CC(C)COCCN + hydrogen bromide (Br) -> CC(C)COCBr + methylamine (CN): ΔH 22.1 kJ/mol
  broken: C-C in CC(C)COCCN 336.1, Br-H in hydrogen bromide (Br) 364.7
  formed: C-Br in CC(C)COCBr 290.9, C-H in methylamine (CN) 387.8

CC(C)COCCO + hydrogen fluoride (F) -> CC(C)F + COCCO: ΔH 43.1 kJ/mol
  broken: C-C in CC(C)COCCO 359.3, F-H in hydrogen fluoride (F) 570.3
  formed: C-F in CC(C)F 482.4, C-H in COCCO 404.1

CC(C)COCN + methane (C) -> methylamine (CN) + COCC(C)C: ΔH 51.0 kJ/mol
  broken: N-C in CC(C)COCN 367.4, C-H in methane (C) 438.0
  formed: N-C in methylamine (CN) 352.4, C-H in COCC(C)C 402.0